A relaxed molecule: calculated positions (Å); atoms in the order of the SMILES, hydrogens last

## COC/C=C\C=C\NC(C)=O

C1: at (-1.963, -0.036, -3.246)
O2: at (-3.017, -0.735, -2.622)
C3: at (-2.787, -0.913, -1.234)
C4: at (-1.699, -1.905, -0.967)
C5: at (-0.549, -1.679, -0.310)
C6: at (-0.116, -0.432, 0.287)
C7: at (1.058, -0.341, 0.931)
N8: at (1.533, 0.820, 1.524)
C9: at (2.729, 0.864, 2.201)
C10: at (3.060, 2.194, 2.829)
O11: at (3.451, -0.106, 2.301)
H12: at (-2.219, 0.057, -4.297)
H13: at (-1.850, 0.965, -2.815)
H14: at (-1.013, -0.567, -3.150)
H15: at (-2.574, 0.053, -0.767)
H16: at (-3.731, -1.277, -0.831)
H17: at (-1.873, -2.896, -1.369)
H18: at (0.141, -2.508, -0.200)
H19: at (-0.752, 0.442, 0.211)
H20: at (1.728, -1.181, 1.041)
H21: at (0.977, 1.654, 1.476)
H22: at (4.121, 2.382, 2.702)
H23: at (2.853, 2.132, 3.896)
H24: at (2.488, 3.017, 2.407)

Bonds of each atom but hydrogen, with their lengths:
C1: O2 1.410, H12 1.086, H13 1.096, H14 1.093
O2: C1 1.410, C3 1.418
C3: O2 1.418, C4 1.496, H15 1.094, H16 1.089
C4: C3 1.496, C5 1.344, H17 1.083
C5: C4 1.344, C6 1.449, H18 1.084
C6: C5 1.449, C7 1.342, H19 1.084
C7: C6 1.342, N8 1.388, H20 1.080
N8: C7 1.388, C9 1.375, H21 1.003
C9: N8 1.375, C10 1.508, O11 1.213
C10: C9 1.508, H22 1.085, H23 1.089, H24 1.087
O11: C9 1.213